Calculated bonds broken and formed (gas phase, 298.15 K, bond dissociation enthalpies in kcal/mol, ±0.7 kcal/mol)

O=C(C=C(O)F)Cc1ccc(C(F)(F)F)cc1 + hydrogen chloride, Cl → OC(F)=CCl + O=CCc1ccc(C(F)(F)F)cc1; broken C-C in O=C(C=C(O)F)Cc1ccc(C(F)(F)F)cc1 115.0, Cl-H in hydrogen chloride, Cl 103.0; formed C-Cl in OC(F)=CCl 97.7, C-H in O=CCc1ccc(C(F)(F)F)cc1 89.3; ΔH 218.0 - 187.0 = 31.0 kcal/mol